Bonds broken and formed, calculated (gas phase, 298.15 K, bond dissociation enthalpies in kJ/mol, machine-learned potential, ±1.9 kJ/mol)

OC(Cl)C(F)F + CCl → CC(F)F + OC(Cl)Cl; broken C-C in OC(Cl)C(F)F 373.5, C-Cl in CCl 349.7; formed C-C in CC(F)F 406.2, C-Cl in OC(Cl)Cl 331.4; ΔH 723.2 - 737.6 = -14.4 kJ/mol